**Reaction thermochemistry (computed, isolated molecules, 298.15 K, ±3 kJ/mol)**

reaction	ΔH (kJ/mol)
O=CC1CCCC(Cl)O1 + CO → COC(O)C1CCCC(Cl)O1	-47.4
O=CC1CCCC(Cl)O1 → O=CC1CCC=CO1 + Cl	62.4